**Geometry and vibrations (computed, isolated molecules, Å, at the energy minimum)**

**COCN(C)C(=O)COc1ccccc1, C11H15NO3**

30
C11H15NO3
O 2.0925 1.1992 1.3289
H 0.1773 -2.2451 0.0000
N 1.7075 -0.9382 0.6524
C -3.2335 0.3643 -0.9349
C -1.5124 0.3303 0.7456
H -0.2234 2.0650 0.8017
H -3.3023 2.1222 -2.1738
H -2.9142 -1.2541 0.4540
H -4.0718 -0.1145 -1.4212
H 1.1161 -0.2017 -3.1132
H 0.5485 -2.3242 1.7260
C -2.8031 1.6209 -1.3576
H 0.1010 1.1204 2.7271
C 2.7283 -0.8766 -0.3738
C -2.5935 -0.2810 0.1104
C -1.0710 1.5848 0.3358
C 0.2364 0.1124 2.3376
H 3.4410 -1.6846 -0.2172
H 1.6778 -3.0022 0.5477
H 3.2171 0.0923 -0.2858
O -0.9542 -0.3908 1.7651
H 0.4398 0.0199 -1.4861
O 2.2009 -1.0822 -1.6547
H 1.8758 0.9411 -1.9775
C -1.7274 2.2197 -0.7191
C 1.3610 -0.0185 -2.0716
H 0.4626 -0.5549 3.1681
C 1.4292 0.1739 1.3835
C 0.9761 -2.1917 0.7388
H -1.3823 3.1937 -1.0365

Harmonic vibrations (cm^-1): 20, 41, 56, 77, 100, 114, 152, 166, 199, 237, 243, 294, 318, 341, 402, 422, 445, 474, 518, 558, 564, 602, 622, 704, 722, 768, 783, 801, 843, 911, 949, 982, 986, 1000, 1014, 1036, 1047, 1072, 1092, 1108, 1147, 1154, 1171, 1184, 1185, 1201, 1232, 1259, 1284, 1292, 1332, 1338, 1364, 1386, 1420, 1454, 1479, 1482, 1492, 1493, 1500, 1507, 1509, 1518, 1533, 1540, 1638, 1651, 1720, 3014, 3048, 3066, 3068, 3082, 3114, 3123, 3129, 3148, 3167, 3184, 3191, 3203, 3210, 3214
Zero-point energy: 659.2 kJ/mol
Entropy at 298.15 K (vibrations below 60 cm^-1 counted as 60): 509.2 J/(mol K)
Rotational constants (GHz): 0.887, 0.461, 0.407

**COCN(C)C(=O)CSC, C6H13NO2S**

23
C6H13NO2S
N -1.1510 -0.0910 -0.5264
H 3.0024 0.9665 2.0291
H -1.3682 0.8120 -2.3695
H 1.9187 -1.7215 -2.2204
C -1.1589 -1.3518 -1.2338
H -0.4171 1.7579 -1.2355
H -0.8368 1.1746 2.5070
S 1.0268 1.9180 1.1818
H 1.6779 0.7696 3.1948
C 1.1646 -1.5596 -1.4567
C 1.9524 0.7085 2.1444
O -0.0820 -1.4711 -2.1256
H 1.3919 -0.6371 -0.9161
H -1.1478 -2.1417 -0.4849
H -2.1849 1.6756 -1.0595
C -1.2904 1.1148 -1.3293
C -0.8098 -0.0683 0.7941
H 1.1675 -2.3931 -0.7504
O -0.6001 -1.0810 1.4473
H -1.3237 2.0424 1.0367
H -2.0550 -1.4133 -1.8476
C -0.6524 1.2891 1.4418
H 1.7757 -0.2995 1.7788

Harmonic vibrations (cm^-1): 39, 59, 73, 100, 115, 127, 165, 180, 186, 242, 270, 316, 348, 423, 448, 562, 593, 679, 734, 790, 805, 895, 947, 982, 990, 1016, 1068, 1135, 1144, 1149, 1190, 1204, 1241, 1256, 1294, 1343, 1364, 1420, 1434, 1465, 1472, 1480, 1487, 1490, 1498, 1502, 1508, 1521, 1536, 1718, 3010, 3040, 3050, 3072, 3075, 3084, 3111, 3134, 3143, 3147, 3148, 3150, 3153
Zero-point energy: 510.3 kJ/mol
Entropy at 298.15 K (vibrations below 60 cm^-1 counted as 60): 468.2 J/(mol K)
Rotational constants (GHz): 1.651, 0.760, 0.706

**COCN(C)C(=O)Cc1cccs1, C9H13NO2S**

26
C9H13NO2S
C 0.3727 0.0915 1.9352
C -0.1531 -1.9373 -0.1581
N -0.9577 -0.2915 1.5232
C 0.5526 -1.1613 -1.2329
H 3.1679 0.2048 -3.1615
H 1.3879 1.4029 -0.1159
H -1.7503 0.7127 3.1529
H 0.8125 2.9767 0.4864
H -0.6542 -2.8019 -0.5892
O 0.5958 1.4689 1.8056
H 0.4979 -0.1129 2.9980
H -1.0705 -0.2295 -2.2917
H -2.9343 -0.1822 2.1613
C 2.2466 -0.1011 -2.6964
C 0.9691 0.2403 -3.0386
H 1.1048 -0.4748 1.3606
C -2.0486 0.4439 2.1421
C 0.6092 1.9109 0.4587
H -0.3534 1.7376 -0.0272
H 0.7313 0.8979 -3.8603
H 0.5582 -2.3006 0.5818
O -2.4049 -1.2063 0.0530
C -1.2635 -1.1092 0.4753
S 2.2668 -1.1670 -1.3567
C -0.0034 -0.3695 -2.1991
H -2.2795 1.3572 1.5935

Harmonic vibrations (cm^-1): 51, 54, 65, 94, 102, 116, 155, 196, 213, 249, 259, 327, 331, 410, 458, 482, 512, 541, 578, 634, 679, 708, 760, 779, 820, 867, 869, 924, 944, 948, 1001, 1056, 1066, 1094, 1118, 1146, 1156, 1168, 1182, 1218, 1243, 1276, 1304, 1323, 1342, 1392, 1425, 1443, 1470, 1476, 1480, 1490, 1496, 1501, 1510, 1514, 1531, 1576, 1718, 3015, 3046, 3059, 3071, 3082, 3114, 3119, 3122, 3149, 3165, 3209, 3225, 3257
Zero-point energy: 559.1 kJ/mol
Entropy at 298.15 K (vibrations below 60 cm^-1 counted as 60): 488.4 J/(mol K)
Rotational constants (GHz): 1.114, 0.527, 0.451